Geometry (calculated, gas phase, Å, at the energy minimum)

C=C(C)/C=C\[C@@H](O)C=O, C7H10O2:

Rotational constants (GHz): 3.410, 0.838, 0.762

19
C=C(C)/C=C\[C@@H](O)C=O
C 2.7813 0.3581 0.1919
H 3.3165 0.6039 -0.7267
C 1.4497 -0.2594 -0.1276
C -1.5702 0.3573 0.4032
C -0.7341 0.8285 -0.7512
H 1.7963 -2.0608 0.9135
H -3.2356 1.1647 0.8836
C -2.5123 -0.7318 -0.0620
C 0.5613 0.5637 -0.9632
O -3.7107 -0.6156 0.0298
H 2.6512 1.2882 0.7457
H -1.2565 1.4891 -1.4327
H 0.1871 -1.9502 0.0144
O -2.3060 1.4257 0.9378
H -0.9197 -0.0871 1.1662
C 1.1187 -1.4836 0.2994
H -2.0522 -1.6312 -0.4988
H 1.0376 1.0575 -1.8040
H 3.3976 -0.3172 0.7806

C=C[C@@H](N/C=C/CCO)c1ccncc1, C12H16N2O:

Rotational constants (GHz): 0.674, 0.495, 0.331

31
C=C[C@@H](N/C=C/CCO)c1ccncc1
H 2.0167 2.3698 1.9474
H 1.6514 0.0270 1.2504
H -3.8409 -0.7183 0.6688
C -0.7160 -1.6204 0.5470
N 0.4210 -1.8033 -0.2294
H 3.3941 -2.7078 -2.5871
C -2.8795 0.6678 1.9881
C 0.9801 2.9505 -1.0648
H -2.8963 -1.4748 1.9511
C 0.7403 1.6696 -1.5479
H -0.0869 -0.7887 -1.9396
H 0.7942 3.8128 -1.6921
C 2.5233 -2.4852 -1.9886
O -1.7135 0.7983 2.7809
C 1.6578 2.1507 0.9500
H 2.3910 -0.5123 -2.6713
C -2.9048 -0.6557 1.2297
H 0.3615 1.5329 -2.5532
H -1.6803 -0.0802 -0.5213
H -0.7675 -2.2869 1.3998
H 1.2122 -2.1705 0.2725
C 1.9680 -1.2763 -2.0302
H -2.9574 1.5002 1.2802
C 0.9812 0.5759 -0.7245
C 0.7583 -0.8391 -1.2433
H -0.9650 0.6434 2.1962
C -1.7246 -0.7689 0.3151
H -3.7220 0.7305 2.6742
H 2.1194 -3.2812 -1.3796
C 1.4532 0.8331 0.5568
N 1.4312 3.2070 0.1648

CC(=O)[C@@H](N)C(=O)NCc1ccccc1, C11H14N2O2:

Rotational constants (GHz): 1.561, 0.267, 0.255

29
CC(=O)[C@@H](N)C(=O)NCc1ccccc1
H -3.2741 -0.1304 1.8677
H 0.8070 -2.7831 -1.6412
C -0.6311 0.4276 1.5275
H -5.1826 0.6771 0.5223
C -3.1022 0.5383 1.0337
H 5.1933 -0.8476 0.3967
O 1.6936 0.9662 0.0225
H -0.1580 -1.4762 0.6231
H 3.9245 0.4029 0.1391
H -4.7940 2.2084 -1.3812
N 0.1670 -0.5346 0.7914
H -2.4910 2.9313 -1.9285
C 3.2733 -1.6172 -0.0830
O 3.4726 -2.6921 0.4385
C -4.1787 0.9933 0.2765
N 1.0774 -2.5268 -0.7046
H 2.0658 -0.9308 -1.7029
H 0.0332 1.2488 1.7903
C 4.3244 -0.5555 -0.1843
C 1.2386 -0.1685 0.0728
H -0.5813 2.1172 -0.5764
C -1.5913 1.8047 -0.3441
C -2.6638 2.2577 -1.1008
H 1.6202 -3.2852 -0.3054
C -1.8043 0.9378 0.7301
C 1.8953 -1.3285 -0.7002
C -3.9603 1.8526 -0.7925
H -0.9783 -0.0443 2.4456
H 4.6050 -0.4430 -1.2327